Geometry of N[C@H]([SiH3])COC(F)(F)F, C3H8F3NOSi, computed (gas phase, Å, at the energy minimum):

Rotational constants (GHz): 3.006, 0.603, 0.562

17
N[C@H]([SiH3])COC(F)(F)F C3H8F3NOSi
C 0.378 -0.392 -0.241
N -1.438 1.154 0.149
H 0.329 3.151 1.637
O -0.566 -1.488 -0.281
F -1.202 -3.395 -1.060
H 0.474 0.022 -1.245
H -0.306 0.149 1.682
H -1.861 1.824 0.777
H 1.339 -0.773 0.106
F 0.914 -3.052 -0.835
H 2.212 1.643 1.645
C -0.258 -2.473 -1.128
F -0.168 -2.057 -2.396
Si 1.018 2.079 0.893
C -0.185 0.636 0.705
H -2.101 0.399 0.028
H 1.421 2.572 -0.436